Conformers, calculated (isolated molecules, atoms numbered as in the SMILES, hydrogens last, ±0.4 kJ/mol)

CC(=O)OC/C(C)=N\O:

conformer,shape,energy above the lowest (kJ/mol)
1,C1-C2-O4-C5 -179°; C2-O4-C5-C6 -85°; O4-C5-C6-C7 3°; C6-N8-O9-H18 -179°,0.00
2,C1-C2-O4-C5 -180°; C2-O4-C5-C6 -180°; O4-C5-C6-C7 -2°; C6-N8-O9-H18 -179°,2.10
3,C1-C2-O4-C5 -178°; C2-O4-C5-C6 -178°; O4-C5-C6-C7 3°; C6-N8-O9-H18 180°,2.15
4,C1-C2-O4-C5 -179°; C2-O4-C5-C6 73°; O4-C5-C6-C7 -116°; C6-N8-O9-H18 177°,6.53

CC(=O)OC/C(CCl)=N/O:

conformer,shape,energy above the lowest (kJ/mol)
1,C1-C2-O4-C5 178°; C2-O4-C5-C6 -92°; O4-C5-C6-C7 64°; C5-C6-C7-Cl8 -90°; C6-N9-O10-H18 -180°,0.00
2,C1-C2-O4-C5 -180°; C2-O4-C5-C6 176°; O4-C5-C6-C7 -56°; C5-C6-C7-Cl8 -66°; C6-N9-O10-H18 -180°,1.14
3,C1-C2-O4-C5 -177°; C2-O4-C5-C6 -98°; O4-C5-C6-C7 74°; C5-C6-C7-Cl8 80°; C6-N9-O10-H18 180°,3.76
4,C1-C2-O4-C5 -180°; C2-O4-C5-C6 67°; O4-C5-C6-C7 -122°; C5-C6-C7-Cl8 -65°; C6-N9-O10-H18 -179°,4.29
5,C1-C2-O4-C5 -179°; C2-O4-C5-C6 -80°; O4-C5-C6-C7 -46°; C5-C6-C7-Cl8 -66°; C6-N9-O10-H18 179°,5.26